Conformers, computed (gas phase, atoms numbered as in the SMILES, hydrogens last, ±0.4 kJ/mol)

COC(=O)[C@@H]1CCc2ccccc21:

conformer	shape	energy above the lowest (kJ/mol)
1	C1-O2-C3-O4 2°; O2-C3-C5-C6 -167°	0.00
2	C1-O2-C3-O4 2°; O2-C3-C5-C6 -166°	1.86
3	C1-O2-C3-O4 -2°; O2-C3-C5-C6 32°	3.34
4	C1-O2-C3-O4 0°; O2-C3-C5-C6 -56°	6.02

C[C@@H]1C[C@H](S(C)(=O)=O)CC[C@@H]1C(C)(C)C:

conformer	shape	energy above the lowest (kJ/mol)
1	C3-C4-S5-C6 60°; C10-C11-C12-C13 150°; C1 on C2 equatorial; S5 on C4 equatorial; C12 on C11 axial	0.00
2	C3-C4-S5-C6 174°; C10-C11-C12-C13 34°; C1 on C2 equatorial; S5 on C4 equatorial; C12 on C11 axial	0.15
3	C3-C4-S5-C6 -65°; C10-C11-C12-C13 151°; C1 on C2 equatorial; S5 on C4 equatorial; C12 on C11 axial	1.80
4	C3-C4-S5-C6 -179°; C10-C11-C12-C13 -50°	3.77